Geometry of CN(C)CO[C@@H]1CC[C@@H]2OCCCC[C@@H]2C[C@H]1P(C)C, C16H32NO2P, calculated (gas phase, Å, at the energy minimum)

52
CN(C)CO[C@@H]1CC[C@@H]2OCCCC[C@@H]2C[C@H]1P(C)C
H -2.1830 4.0871 1.9213
P -1.3168 -2.7580 -0.6606
H -2.8293 0.5768 2.6154
H 1.4663 0.9914 1.8711
H 1.5983 -1.5024 -3.0718
H -0.3695 -2.8313 -2.9104
H 3.9078 -1.3851 -3.1420
H -2.0973 -2.4258 -2.9720
H -0.3425 0.8354 -1.3938
H -2.1301 1.5453 4.5422
H 5.3301 0.2086 -2.0062
H -1.5721 -4.0927 -2.6596
C -0.1487 -0.4010 1.5554
H -3.7545 -2.5210 -0.9376
H 4.3356 2.0749 -0.6769
C 3.5015 -0.9212 -2.2418
C 0.8674 0.6160 1.0413
H 1.8341 0.2277 -2.9565
H 4.0362 1.0635 -2.8328
C -1.9871 2.4769 3.9958
C -0.2712 -0.2520 -1.4773
C -2.5341 1.3979 1.9531
H 3.6894 -1.6251 -1.4248
C 1.8248 0.1069 -0.0230
H -2.3446 -0.6223 -1.1112
C -3.0875 -3.1219 -0.3167
C 3.8949 1.0781 -0.7004
C -1.3909 -0.8948 -0.6468
H -3.4270 1.9979 1.7180
H -1.0314 3.2099 0.8935
H -3.3194 -2.9436 0.7320
H 2.5679 -0.5422 0.4557
C -1.3451 -3.0428 -2.4761
H -2.1720 -1.0457 1.3437
C 1.9964 -0.7151 -2.4271
C 4.2513 0.3858 -2.0031
C -1.4739 -0.3989 0.7947
O -2.0712 0.8998 0.7283
H -0.4704 3.9694 2.3881
O 2.5031 1.2596 -0.5174
H 4.2995 0.5137 0.1485
H -2.9306 3.0450 4.0213
N -1.5418 2.1955 2.6440
H -0.3667 -0.1774 2.5987
H -3.2701 -4.1770 -0.5196
C 1.1574 -0.7066 -1.1462
H 0.3423 1.4797 0.6371
H -0.4683 -0.4800 -2.5270
C -1.2963 3.4336 1.9234
H -1.2280 3.0640 4.5096
H 0.2536 -1.4182 1.5259
H 1.1133 -1.7383 -0.7792

Rotational constants (GHz): 0.335, 0.245, 0.154